## Reaction energies (calculated, isolated molecules, 298.15 K, ±0.03 eV)

reaction,type,heat of reaction (eV),Gibbs energy of reaction (eV),log10 K
COc1nccc(O)n1 + nitric acid (O[N+](=O)[O-]) → COc1nc(O)cc([N+](=O)[O-])n1 + water (O),nitration of the aromatic ring with nitric acid,-1.164,-1.108,18.7